# Calculated reaction enthalpies from bond strengths (gas phase, 298.15 K, bond dissociation enthalpies in kJ/mol, machine-learned potential, ±2 kJ/mol)

COCC(=O)c1cccc(SC)c1 + Cl → COCCl + CSc1cccc(C=O)c1: ΔH 29.2 kJ/mol
  broken: C-C in COCC(=O)c1cccc(SC)c1 328.4, Cl-H in Cl 431.1
  formed: C-Cl in COCCl 349.0, C-H in CSc1cccc(C=O)c1 381.3